# Computed conformers (gas phase, atoms numbered as in the SMILES, hydrogens last, ±0.4 kJ/mol)

## CP(C)[C@H]1CCCOC1

conformer,shape,energy above the lowest (kJ/mol)
1,C1-P2-C4-C5 69°; P2 on C4 equatorial,0.0
2,C1-P2-C4-C5 -46°; P2 on C4 equatorial,4.2
3,C1-P2-C4-C5 178°,21.2
4,C1-P2-C4-C5 -82°,24.4
5,C1-P2-C4-C5 163°,24.8

## CP(C)[C@H]1CCCO[C@@H]1NC(=O)Nc1cc2c(nn1)CCCC2

conformer,shape,energy above the lowest (kJ/mol)
1,C1-P2-C4-C5 32°; O8-C9-N10-C11 91°; C9-N10-C11-O12 15°; N10-C11-N13-C14 -175°; C11-N13-C14-C15 -5°; P2 on C4 equatorial; N10 on C9 equatorial,0.0
2,C1-P2-C4-C5 -98°; O8-C9-N10-C11 70°; C9-N10-C11-O12 158°; N10-C11-N13-C14 -179°; C11-N13-C14-C15 -11°; P2 on C4 axial; N10 on C9 axial; hydrogen bond N13-H···O8 2.06 Å,1.8
3,C1-P2-C4-C5 148°; O8-C9-N10-C11 -65°; C9-N10-C11-O12 -160°; N10-C11-N13-C14 -172°; C11-N13-C14-C15 3°; P2 on C4 equatorial; N10 on C9 equatorial; hydrogen bond N13-H···O8 2.02 Å,4.5
4,C1-P2-C4-C5 72°; O8-C9-N10-C11 -68°; C9-N10-C11-O12 -151°; N10-C11-N13-C14 -177°; C11-N13-C14-C15 -3°; P2 on C4 equatorial; N10 on C9 equatorial; hydrogen bond N13-H···O8 1.96 Å,4.9
5,C1-P2-C4-C5 155°; O8-C9-N10-C11 -65°; C9-N10-C11-O12 -19°; N10-C11-N13-C14 176°; C11-N13-C14-C15 3°; P2 on C4 equatorial; N10 on C9 equatorial,5.4

## CP(C)[C@H]1CCCS[C@H]1/C=N/O

conformer,shape,energy above the lowest (kJ/mol)
1,C1-P2-C4-C5 77°; S8-C9-C10-N11 -114°; C10-N11-O12-H28 180°; P2 on C4 equatorial; C10 on C9 axial,0.0
2,C1-P2-C4-C5 76°; S8-C9-C10-N11 111°; C10-N11-O12-H28 180°; P2 on C4 equatorial; C10 on C9 axial,3.5
3,C1-P2-C4-C5 179°; S8-C9-C10-N11 111°; C10-N11-O12-H28 -177°; P2 on C4 equatorial; C10 on C9 axial,4.3
4,C1-P2-C4-C5 -38°; S8-C9-C10-N11 -118°; C10-N11-O12-H28 -179°; P2 on C4 equatorial; C10 on C9 axial,4.9
5,C1-P2-C4-C5 -177°; S8-C9-C10-N11 99°; C10-N11-O12-H28 -179°; P2 on C4 equatorial; C10 on C9 axial,10.5